**Computed bond dissociation enthalpies of COC(=O)c1ccc2cccc(C(=O)OC)c2c1 (isolated molecules, 298.15 K, ±0.03 eV)**

{"bond": "C-H", "radicals_formed": "COC(=O)c1[c]cc2cccc(C(=O)OC)c2c1 + [H] (hydrogen atom)", "bond_dissociation_enthalpy_ev": 4.965}
{"bond": "C-H", "radicals_formed": "COC(=O)c1c[c]c2cccc(C(=O)OC)c2c1 + [H] (hydrogen atom)", "bond_dissociation_enthalpy_ev": 4.914}
{"bond": "C-H", "radicals_formed": "COC(=O)c1[c]c2c(C(=O)OC)cccc2cc1 + [H] (hydrogen atom)", "bond_dissociation_enthalpy_ev": 4.912}
{"bond": "C-H", "radicals_formed": "COC(=O)c1ccc2[c]ccc(C(=O)OC)c2c1 + [H] (hydrogen atom)", "bond_dissociation_enthalpy_ev": 4.908}
{"bond": "C-H", "radicals_formed": "COC(=O)c1ccc2c[c]cc(C(=O)OC)c2c1 + [H] (hydrogen atom)", "bond_dissociation_enthalpy_ev": 4.907}
{"bond": "C-H", "radicals_formed": "COC(=O)c1ccc2cc[c]c(C(=O)OC)c2c1 + [H] (hydrogen atom)", "bond_dissociation_enthalpy_ev": 4.905}
{"bond": "C-C", "radicals_formed": "CO[C]=O + COC(=O)c1cccc2cc[c]cc12", "bond_dissociation_enthalpy_ev": 4.668}
{"bond": "C-C", "radicals_formed": "COC(=O)c1ccc2ccc[c]c2c1 + CO[C]=O", "bond_dissociation_enthalpy_ev": 4.564}
{"bond": "C-O", "radicals_formed": "C[O] (methoxy radical) + COC(=O)c1cccc2ccc([C]=O)cc12", "bond_dissociation_enthalpy_ev": 4.352}
{"bond": "C-H", "radicals_formed": "[CH2]OC(=O)c1cccc2ccc(C(=O)OC)cc12 + [H] (hydrogen atom)", "bond_dissociation_enthalpy_ev": 4.300}
{"bond": "C-H", "radicals_formed": "[CH2]OC(=O)c1ccc2cccc(C(=O)OC)c2c1 + [H] (hydrogen atom)", "bond_dissociation_enthalpy_ev": 4.298}
{"bond": "C-O", "radicals_formed": "COC(=O)c1ccc2cccc([C]=O)c2c1 + C[O] (methoxy radical)", "bond_dissociation_enthalpy_ev": 4.268}
{"bond": "C-O", "radicals_formed": "[CH3] (methyl radical) + COC(=O)c1cccc2ccc(C([O])=O)cc12", "bond_dissociation_enthalpy_ev": 3.801}
{"bond": "C-O", "radicals_formed": "COC(=O)c1ccc2cccc(C([O])=O)c2c1 + [CH3] (methyl radical)", "bond_dissociation_enthalpy_ev": 3.755}